**Effects of one substituent, computed (isolated molecules, 298.15 K, ±0.6 kcal/mol)**

Bond dissociation enthalpy

| substituent | molecule | product | bond dissociation enthalpy (kcal/mol) |
| --- | --- | --- | --- |
| H | N#CC(N)CC1CC1 | N#CC([NH])CC1CC1 + [H] | 102.7 |
| 4-aminophenyl | N#CC(N)(CC1CC1)c1ccc(N)cc1 | N#CC([NH])(CC1CC1)c1ccc(N)cc1 + [H] | 102.8 |
| 2-hydroxyethyl | N#CC(N)(CCO)CC1CC1 | N#CC([NH])(CCO)CC1CC1 + [H] | 103.1 |
| 4-pyridyl | N#CC(N)(CC1CC1)c1ccncc1 | N#CC([NH])(CC1CC1)c1ccncc1 + [H] | 103.6 |
| chloromethyl | N#CC(N)(CCl)CC1CC1 | N#CC([NH])(CCl)CC1CC1 + [H] | 103.9 |
| acetoxy | CC(=O)OC(N)(C#N)CC1CC1 | CC(=O)OC([NH])(C#N)CC1CC1 + [H] | 105.7 |

| substituent | molecule | product | bond dissociation enthalpy (kcal/mol) |
| --- | --- | --- | --- |
| dimethylphosphino | CC(=O)OC(CCCO)P(C)C | CC(=O)OC([CH]CCO)P(C)C + [H] | 96.1 |
| H | CC(=O)OCCCCO | CC(=O)OC[CH]CCO + [H] | 98.3 |
| carbamoyl | CC(=O)OC(CCCO)C(N)=O | CC(=O)OC([CH]CCO)C(N)=O + [H] | 98.6 |
| cyclopropyl | CC(=O)OC(CCCO)C1CC1 | CC(=O)OC([CH]CCO)C1CC1 + [H] | 99.1 |
| nitro | CC(=O)OC(CCCO)[N+](=O)[O-] | CC(=O)OC([CH]CCO)[N+](=O)[O-] + [H] | 99.4 |
| carboxy | CC(=O)OC(CCCO)C(=O)O | CC(=O)OC([CH]CCO)C(=O)O + [H] | 99.6 |
| hydroxy | CC(=O)OC(O)CCCO | CC(=O)OC(O)[CH]CCO + [H] | 100.0 |

Loss of carbon dioxide

| substituent | molecule | product | reaction enthalpy (kcal/mol) |
| --- | --- | --- | --- |
| cyano | N#Cc1ccc(CC(C#N)C(=O)O)cc1 | N#CCCc1ccc(C#N)cc1 + O=C=O | -10.8 |
| trifluoromethyl | N#Cc1ccc(CC(C(=O)O)C(F)(F)F)cc1 | N#Cc1ccc(CCC(F)(F)F)cc1 + O=C=O | -10.6 |
| difluoromethyl | N#Cc1ccc(CC(C(=O)O)C(F)F)cc1 | N#Cc1ccc(CCC(F)F)cc1 + O=C=O | -8.4 |
| 2-thienyl | N#Cc1ccc(CC(C(=O)O)c2cccs2)cc1 | N#Cc1ccc(CCc2cccs2)cc1 + O=C=O | -7.7 |
| H | N#Cc1ccc(CCC(=O)O)cc1 | CCc1ccc(C#N)cc1 + O=C=O | -6.4 |
| cyclopropyl | N#Cc1ccc(CC(C(=O)O)C2CC2)cc1 | N#Cc1ccc(CCC2CC2)cc1 + O=C=O | -5.4 |